Proton affinities of O=C(O)C(Br)C(=O)O, calculated (isolated molecules, 298.15 K, machine-learned potential, ±0.02 eV)

ion formed	atom	proton affinity (eV)
O=C(O)C(Br)C(O)=[OH+]	O	8.458